A molecule relaxed and distorted, computed positions (Å). Atoms in the order of the SMILES, hydrogens last

# CC(=O)Nc1ccc(Cl)o1

Relaxed:
Positions:
C1 -1.457 -0.423 2.647
C2 -1.226 -0.291 1.164
O3 -2.118 -0.371 0.346
N4 0.075 -0.052 0.802
C5 0.490 0.116 -0.508
C6 -0.118 0.104 -1.718
C7 0.932 0.343 -2.672
C8 2.067 0.475 -1.954
Cl9 3.677 0.764 -2.393
O10 1.827 0.342 -0.617
H11 -1.983 0.464 2.996
H12 -0.538 -0.537 3.217
H13 -2.100 -1.283 2.818
H14 0.788 0.003 1.506
H15 -1.164 -0.055 -1.895
H16 0.849 0.403 -3.741

127.5 kcal/mol higher:
Positions:
C1 -1.441 -0.375 2.671
C2 -1.147 -0.263 1.202
O3 -2.171 -0.396 0.282
N4 0.206 -0.071 0.831
C5 0.539 0.061 -0.402
C6 -0.081 0.100 -1.799
C7 1.012 0.339 -2.752
C8 1.962 0.607 -1.820
Cl9 3.687 0.763 -2.626
O10 2.001 0.112 -0.540
H11 -2.093 0.545 2.874
H12 -0.547 -0.508 3.145
H13 -2.016 -1.255 2.689
H14 0.884 0.036 1.377
H15 -1.253 -0.187 -1.907
H16 0.713 0.444 -3.602